## Computed conformers (gas phase, atoms numbered as in the SMILES, hydrogens last, ±0.004 eV)

### C[Si](C)(C)[C@@]1(N)CNC[C@H]([C@H](O)F)C1

conformer: shape, ΔE (eV)
- 1: C1-Si2-C5-N6 -178°; Si2-C5-N6-H24 61°; C9-C10-C11-O12 -55°; C10-C11-O12-H33 -45°; Si2 on C5 equatorial; N6 on C5 axial; C11 on C10 axial; hydrogen bond O12-H···N6 1.76 Å, 0.000
- 2: C1-Si2-C5-N6 179°; Si2-C5-N6-H24 50°; C9-C10-C11-O12 -175°; C10-C11-O12-H33 178°; Si2 on C5 equatorial; N6 on C5 axial; C11 on C10 axial, 0.214
- 3: C1-Si2-C5-N6 66°; Si2-C5-N6-H24 -54°; C9-C10-C11-O12 -63°; C10-C11-O12-H33 -47°; hydrogen bond O12-H···N6 1.78 Å, 0.232
- 4: C1-Si2-C5-N6 -65°; Si2-C5-N6-H24 74°; C9-C10-C11-O12 -56°; C10-C11-O12-H33 -28°; hydrogen bond O12-H···N6 1.79 Å, 0.279

### N#C/C=C/OC(F)(F)F

- 1: C3-C4-O5-C6 180°; C4-O5-C6-F7 -180°, 0.000
- 2: C3-C4-O5-C6 0°; C4-O5-C6-F7 -180°, 0.052

11
N#C/C=C/OC(F)(F)F conformer 1, 0.000 eV
N -2.24 -1.00 2.87
C -1.64 -0.35 2.13
C -0.92 0.48 1.22
C -0.19 -0.07 0.25
O 0.50 0.74 -0.61
C 1.21 0.11 -1.57
F 1.81 1.03 -2.30
F 0.43 -0.63 -2.36
F 2.13 -0.70 -1.05
H -0.97 1.55 1.34
H -0.11 -1.14 0.09

11
N#C/C=C/OC(F)(F)F conformer 2, 0.052 eV
N -1.05 -3.48 -0.33
C -0.63 -2.41 -0.21
C -0.08 -1.10 -0.06
C -0.89 -0.05 -0.19
O -0.56 1.27 -0.08
C 0.72 1.63 0.20
F 0.75 2.95 0.25
F 1.57 1.22 -0.73
F 1.13 1.15 1.37
H 0.98 -1.03 0.16
H -1.94 -0.15 -0.40

### N#C/C=C\OC(F)(F)F

- 1: C3-C4-O5-C6 180°; C4-O5-C6-F7 180°, 0.000
- 2: C3-C4-O5-C6 1°; C4-O5-C6-F7 60°, 0.164

11
N#C/C=C\OC(F)(F)F conformer 1, 0.000 eV
N 0.44 -2.87 -1.72
C -0.01 -2.28 -0.83
C -0.58 -1.58 0.27
C -0.39 -0.28 0.47
O 0.38 0.45 -0.39
C 0.51 1.77 -0.10
F 1.26 2.32 -1.02
F 1.06 1.96 1.10
F -0.67 2.39 -0.08
H -1.19 -2.13 0.97
H -0.82 0.25 1.31

11
N#C/C=C\OC(F)(F)F conformer 2, 0.164 eV
N 1.09 2.23 1.07
C 0.85 1.56 0.15
C 0.61 0.82 -1.03
C -0.01 -0.36 -1.19
O -0.61 -1.21 -0.31
C -0.68 -0.93 1.02
F -1.34 0.19 1.26
F 0.52 -0.84 1.57
F -1.33 -1.94 1.58
H 0.99 1.26 -1.94
H -0.10 -0.78 -2.18

### C[C@@]12CC[C@@H](S)[C@@H](C(N)=O)[C@@H]1CC2

- 1: C4-C5-S6-H22 -166°; C5-C7-C8-N9 164°; C7-C8-N9-H24 -178°, 0.000
- 2: C4-C5-S6-H22 68°; C5-C7-C8-N9 45°; C7-C8-N9-H24 180°, 0.057
- 3: C4-C5-S6-H22 159°; C5-C7-C8-N9 -97°; C7-C8-N9-H24 176°, 0.069
- 4: C4-C5-S6-H22 -152°; C5-C7-C8-N9 86°; C7-C8-N9-H24 -171°, 0.083
- 5: C4-C5-S6-H22 -80°; C5-C7-C8-N9 138°; C7-C8-N9-H24 -178°, 0.101

### O/N=C/CCCl

- 1: H7-O1-N2-C3 -180°; N2-C3-C4-C5 1°; C3-C4-C5-Cl6 179°, 0.000
- 2: H7-O1-N2-C3 -180°; N2-C3-C4-C5 114°; C3-C4-C5-Cl6 63°, 0.009
- 3: H7-O1-N2-C3 -179°; N2-C3-C4-C5 112°; C3-C4-C5-Cl6 177°, 0.022

12
O/N=C/CCCl conformer 1, 0.000 eV
O -0.32 2.66 0.78
N 0.15 1.40 0.38
C -0.81 0.59 0.23
C -0.55 -0.82 -0.20
C 0.93 -1.11 -0.38
Cl 1.15 -2.82 -0.86
H 0.49 3.17 0.85
H -1.84 0.91 0.40
H -0.96 -1.50 0.55
H -1.08 -1.02 -1.13
H 1.36 -0.50 -1.16
H 1.48 -0.96 0.54

12
O/N=C/CCCl conformer 2, 0.009 eV
O 0.45 0.41 2.81
N -0.30 0.60 1.64
C -0.00 -0.28 0.77
C -0.69 -0.23 -0.55
C 0.26 0.08 -1.70
Cl 1.50 -1.19 -1.89
H 0.14 1.13 3.38
H 0.74 -1.04 0.98
H -1.17 -1.19 -0.75
H -1.45 0.54 -0.52
H 0.80 1.01 -1.52
H -0.27 0.14 -2.64

12
O/N=C/CCCl conformer 3, 0.022 eV
O -0.98 -0.34 2.72
N -0.65 0.44 1.60
C -0.61 -0.28 0.55
C -0.26 0.36 -0.76
C 1.09 -0.15 -1.24
Cl 1.48 0.54 -2.84
H -0.98 0.31 3.43
H -0.83 -1.34 0.60
H -1.02 0.12 -1.50
H -0.23 1.44 -0.63
H 1.10 -1.23 -1.35
H 1.88 0.14 -0.56

### O/N=C\CCCl

- 1: H7-O1-N2-C3 178°; N2-C3-C4-C5 79°; C3-C4-C5-Cl6 64°, 0.000
- 2: H7-O1-N2-C3 179°; N2-C3-C4-C5 173°; C3-C4-C5-Cl6 64°, 0.003
- 3: H7-O1-N2-C3 178°; N2-C3-C4-C5 79°; C3-C4-C5-Cl6 180°, 0.006

12
O/N=C\CCCl conformer 1, 0.000 eV
O 0.52 0.35 -1.94
N -0.53 1.13 -1.41
C -0.98 0.62 -0.34
C -0.49 -0.64 0.31
C 0.80 -0.42 1.08
Cl 0.55 0.70 2.45
H 0.73 0.83 -2.74
H -1.78 1.19 0.12
H -0.29 -1.38 -0.46
H -1.25 -1.03 0.98
H 1.16 -1.36 1.51
H 1.57 0.01 0.45

12
O/N=C\CCCl conformer 2, 0.003 eV
O 1.54 -1.14 -1.54
N 0.76 -1.82 -0.59
C 0.06 -0.99 0.09
C 0.04 0.49 -0.11
C -1.01 1.18 0.73
Cl -0.67 0.99 2.48
H 2.01 -1.86 -1.96
H -0.56 -1.45 0.85
H 1.03 0.90 0.11
H -0.15 0.71 -1.16
H -2.00 0.75 0.57
H -1.04 2.24 0.54

12
O/N=C\CCCl conformer 3, 0.006 eV
O -0.21 0.99 1.76
N 0.14 -0.37 1.88
C -0.05 -0.99 0.78
C -0.56 -0.38 -0.49
C 0.56 0.36 -1.21
Cl -0.04 1.08 -2.73
H -0.06 1.32 2.65
H 0.22 -2.03 0.83
H -1.37 0.31 -0.27
H -0.94 -1.17 -1.14
H 0.93 1.18 -0.59
H 1.38 -0.30 -1.47